**Electron affinities of radicals (calculated, gas phase, 298.15 K, ±0.02 eV)**

{"radical": "N#C[C](N)Cc1ccccc1", "anion": "N#C[C-](N)Cc1ccccc1", "electron_affinity_ev": 1.069}
{"radical": "C=CC[C](N)C(=O)NCN(C)C", "anion": "C=CC[C-](N)C(=O)NCN(C)C", "electron_affinity_ev": 1.150}
{"radical": "C=CCC([NH])C(=O)NCN(C)C", "anion": "C=CCC([NH-])C(=O)NCN(C)C", "electron_affinity_ev": 1.744}
{"radical": "N#CC([NH])Cc1ccccc1", "anion": "N#CC([NH-])Cc1ccccc1", "electron_affinity_ev": 1.810}
{"radical": "O=C([CH]Cl)Oc1ccccc1", "anion": "O=C([CH-]Cl)Oc1ccccc1", "electron_affinity_ev": 2.336}
{"radical": "C1=N[N]C(C2CC2)=C1", "anion": "c1cc(C2CC2)[n-]n1", "electron_affinity_ev": 2.720}
{"radical": "C=CC([O])C=CC=O", "anion": "C=CC([O-])C=CC=O", "electron_affinity_ev": 2.806}
{"radical": "CC=C=CC([NH])=O", "anion": "CC=C=CC([NH-])=O", "electron_affinity_ev": 2.833}
{"radical": "C=CCC(N)C(=O)[N]CN(C)C", "anion": "C=CCC(N)C(=O)[N-]CN(C)C", "electron_affinity_ev": 3.034}